**Conformers, calculated (isolated molecules, atoms numbered as in the SMILES, hydrogens last, from a machine-learned potential, ±0.1 kcal/mol)**

Cc1ccc([C@@H]2N[C@@H]2OC(F)(F)F)cc1

{"conformer": "1", "shape": "C4-C5-C6-N7 11°; N7-C8-O9-C10 -163°; C8-O9-C10-F11 -61°", "energy_above_the_lowest_kcal_per_mol": 0.00}
{"conformer": "2", "shape": "C4-C5-C6-N7 8°; N7-C8-O9-C10 86°; C8-O9-C10-F11 175°", "energy_above_the_lowest_kcal_per_mol": 0.16}
{"conformer": "3", "shape": "C4-C5-C6-N7 -157°; N7-C8-O9-C10 -169°; C8-O9-C10-F11 178°", "energy_above_the_lowest_kcal_per_mol": 1.82}
{"conformer": "4", "shape": "C4-C5-C6-N7 143°; N7-C8-O9-C10 84°; C8-O9-C10-F11 176°", "energy_above_the_lowest_kcal_per_mol": 2.19}

Cc1ccc([C@@H]2N[C@H]2OC(F)(F)F)cc1

{"conformer": "1", "shape": "C4-C5-C6-N7 -37°; N7-C8-O9-C10 157°; C8-O9-C10-F11 179°", "energy_above_the_lowest_kcal_per_mol": 0.00}
{"conformer": "2", "shape": "C4-C5-C6-N7 -60°; N7-C8-O9-C10 157°; C8-O9-C10-F11 -62°", "energy_above_the_lowest_kcal_per_mol": 0.12}
{"conformer": "3", "shape": "C4-C5-C6-N7 -62°; N7-C8-O9-C10 -92°; C8-O9-C10-F11 58°", "energy_above_the_lowest_kcal_per_mol": 0.18}

c1cc2cnnc(OC[C@@H]3CC[C@@H]4C[C@@H]5CCNC[C@H]5[C@H]43)c2nn1

{"conformer": "1", "shape": "N6-C7-O8-C9 0°; C7-O8-C9-C10 -179°; O8-C9-C10-C11 -178°; C14 on C15 equatorial; C21 on C20 equatorial", "energy_above_the_lowest_kcal_per_mol": 0.00}
{"conformer": "2", "shape": "N6-C7-O8-C9 1°; C7-O8-C9-C10 80°; O8-C9-C10-C11 179°; C14 on C15 equatorial; C21 on C20 equatorial", "energy_above_the_lowest_kcal_per_mol": 0.43}
{"conformer": "3", "shape": "N6-C7-O8-C9 3°; C7-O8-C9-C10 92°; O8-C9-C10-C11 61°; C14 on C15 equatorial; C21 on C20 equatorial", "energy_above_the_lowest_kcal_per_mol": 0.77}
{"conformer": "4", "shape": "N6-C7-O8-C9 1°; C7-O8-C9-C10 180°; O8-C9-C10-C11 -62°; C14 on C15 equatorial; C21 on C20 equatorial", "energy_above_the_lowest_kcal_per_mol": 1.58}
{"conformer": "5", "shape": "N6-C7-O8-C9 0°; C7-O8-C9-C10 177°; O8-C9-C10-C11 -64°; C14 on C15 equatorial; C21 on C20 equatorial", "energy_above_the_lowest_kcal_per_mol": 1.59}

C/C(=C/C(N)=O)CF

{"conformer": "1", "shape": "C2-C3-C4-N5 -179°; C3-C4-N5-H13 7°; C1-C2-C7-F8 -1°", "energy_above_the_lowest_kcal_per_mol": 0.00}
{"conformer": "2", "shape": "C2-C3-C4-N5 37°; C3-C4-N5-H13 14°; C1-C2-C7-F8 95°", "energy_above_the_lowest_kcal_per_mol": 2.32}
{"conformer": "3", "shape": "C2-C3-C4-N5 -47°; C3-C4-N5-H13 -170°; C1-C2-C7-F8 40°", "energy_above_the_lowest_kcal_per_mol": 4.05}

C/C(=C\C(N)=O)CF

{"conformer": "1", "shape": "C2-C3-C4-N5 -172°; C3-C4-N5-H13 11°; C1-C2-C7-F8 -177°", "energy_above_the_lowest_kcal_per_mol": 0.00}
{"conformer": "2", "shape": "C2-C3-C4-N5 169°; C3-C4-N5-H13 -173°; C1-C2-C7-F8 -58°", "energy_above_the_lowest_kcal_per_mol": 1.14}
{"conformer": "3", "shape": "C2-C3-C4-N5 47°; C3-C4-N5-H13 171°; C1-C2-C7-F8 -55°", "energy_above_the_lowest_kcal_per_mol": 2.51}

OB(O)[C@@H]1CCNCO1

{"conformer": "1", "shape": "H10-O1-B2-O3 180°; O1-B2-O3-H11 0°; O1-B2-C4-C5 124°; B2 on C4 equatorial; hydrogen bond O1-H···O9 2.12 Å", "energy_above_the_lowest_kcal_per_mol": 0.00}
{"conformer": "2", "shape": "H10-O1-B2-O3 180°; O1-B2-O3-H11 -180°; O1-B2-C4-C5 123°; B2 on C4 equatorial; hydrogen bond O1-H···O9 2.11 Å", "energy_above_the_lowest_kcal_per_mol": 2.82}
{"conformer": "3", "shape": "H10-O1-B2-O3 179°; O1-B2-O3-H11 0°; O1-B2-C4-C5 121°; B2 on C4 equatorial; hydrogen bond O1-H···O9 2.13 Å", "energy_above_the_lowest_kcal_per_mol": 3.04}
{"conformer": "4", "shape": "H10-O1-B2-O3 -178°; O1-B2-O3-H11 0°; O1-B2-C4-C5 -43°; B2 on C4 equatorial", "energy_above_the_lowest_kcal_per_mol": 6.23}